Conformers of C1COC[C@H](CO[C@H]2CCC[C@@H]3CNCO[C@@H]32)C1 (calculated, isolated molecules, atoms numbered as in the SMILES, hydrogens last, ±0.4 kJ/mol):

| conformer | shape | energy above the lowest (kJ/mol) |
| --- | --- | --- |
| 1 | C4-C5-C6-O7 64°; C5-C6-O7-C8 -178°; C6-O7-C8-C9 75°; C6 on C5 axial; O7 on C8 axial; C13 on C12 equatorial; O16 on C17 axial; C11 on C12 axial; C8 on C17 equatorial | 0.0 |
| 2 | C4-C5-C6-O7 67°; C5-C6-O7-C8 86°; C6-O7-C8-C9 87°; C6 on C5 axial; O7 on C8 axial; C13 on C12 equatorial; O16 on C17 axial; C11 on C12 axial; C8 on C17 equatorial | 6.0 |
| 3 | C4-C5-C6-O7 65°; C5-C6-O7-C8 -165°; C6-O7-C8-C9 -43°; C6 on C5 axial; O7 on C8 axial; C13 on C12 equatorial; O16 on C17 axial; C11 on C12 axial; C8 on C17 equatorial | 23.1 |